Computed heats of reaction (isolated molecules, 298.15 K, machine-learned potential, ±3 kJ/mol)

reaction	ΔH (kJ/mol)	ΔG (kJ/mol)
CN(C)c1cc(C=O)nc(C(=O)O)c1 + O ⇌ CN(C)c1cc(C(=O)O)nc(C(O)O)c1	-19	27
CN(C)c1cc(C=O)nc(C(=O)O)c1 + ClCl ⇌ CN(C)c1cc(C=O)nc(C(=O)O)c1Cl + Cl	-73	-68